**Bonds broken and formed (computed, isolated molecules, 298.15 K, bond dissociation enthalpies in kJ/mol, ±2 kJ/mol)**

C[Si](C)(C)N1C=CCC1 + ClCl -> C[Si](C)(CCl)N1C=CCC1 + Cl
Broken: C-H in C[Si](C)(C)N1C=CCC1 423.4, Cl-Cl in ClCl 242.0
Formed: C-Cl in C[Si](C)(CCl)N1C=CCC1 342.4, H-Cl in Cl 431.1
ΔH = 665.4 - 773.5 = -108.1 kJ/mol

[N-]=[N+]=NC(=O)c1ncccc1CN + CCl -> CCN + [N-]=[N+]=NC(=O)c1ncccc1Cl
Broken: C-C in [N-]=[N+]=NC(=O)c1ncccc1CN 405.2, C-Cl in CCl 349.7
Formed: C-C in CCN 345.1, C-Cl in [N-]=[N+]=NC(=O)c1ncccc1Cl 389.5
ΔH = 754.9 - 734.6 = 20.3 kJ/mol

CC(C)C=[O+][O-] + ClCl -> Cl + CC(C)(Cl)C=[O+][O-]
Broken: H-C in CC(C)C=[O+][O-] 262.8, Cl-Cl in ClCl 242.0
Formed: H-Cl in Cl 431.1, C-Cl in CC(C)(Cl)C=[O+][O-] 191.3
ΔH = 504.8 - 622.4 = -117.6 kJ/mol

C#CCC[SiH2]N + Cl -> C#CCCCl + N[SiH3]
Broken: C-Si in C#CCC[SiH2]N 366.4, Cl-H in Cl 431.1
Formed: C-Cl in C#CCCCl 356.3, Si-H in N[SiH3] 379.9
ΔH = 797.5 - 736.2 = 61.3 kJ/mol